Electron affinities of radicals, computed (gas phase, 298.15 K, from a machine-learned potential, ±0.03 eV)

radical,anion,electron affinity (eV)
[CH2]C(=O)Nc1cnc(-c2ccccc2)cn1,[CH2-]C(=O)Nc1cnc(-c2ccccc2)cn1,2.311
[CH2]S(=O)(=O)c1cnc(C=C)cn1,C=Cc1cnc(S([CH2-])(=O)=O)cn1,2.641
CC(=O)[N]c1cnc(-c2ccccc2)cn1,CC(=O)[N-]c1cnc(-c2ccccc2)cn1,3.058